Computed conformers (isolated molecules, atoms numbered as in the SMILES, hydrogens last, machine-learned potential, ±0.1 kcal/mol):

**O=S(=O)(Nc1cncc2nnccc12)c1ccc2ocnc2c1**

conformer,shape,relative energy (kcal/mol)
1,O1-S2-N4-C5 -171°; S2-N4-C5-C6 98°; O1-S2-C15-C16 -159°,0.00
2,O1-S2-N4-C5 56°; S2-N4-C5-C6 97°; O1-S2-C15-C16 -25°,0.01
3,O1-S2-N4-C5 58°; S2-N4-C5-C6 97°; O1-S2-C15-C16 161°,0.10

**O=S(=O)(Nc1cnccc1/C=N\O)c1cc(CO)ncn1**

conformer,shape,relative energy (kcal/mol)
1,O1-S2-N4-C5 -170°; S2-N4-C5-C6 82°; C9-C10-C11-N12 -48°; C11-N12-O13-H27 -166°; O1-S2-C14-C15 149°; hydrogen bond O13-H···O18 1.95 Å,0.00
2,O1-S2-N4-C5 176°; S2-N4-C5-C6 66°; C9-C10-C11-N12 135°; C11-N12-O13-H27 -178°; O1-S2-C14-C15 121°; hydrogen bond N4-H···O13 1.90 Å; hydrogen bond O18-H···N19 2.03 Å,0.58
3,O1-S2-N4-C5 175°; S2-N4-C5-C6 65°; C9-C10-C11-N12 134°; C11-N12-O13-H27 -178°; O1-S2-C14-C15 119°; hydrogen bond N4-H···O13 1.91 Å; hydrogen bond O18-H···N19 2.02 Å,0.59
4,O1-S2-N4-C5 179°; S2-N4-C5-C6 67°; C9-C10-C11-N12 134°; C11-N12-O13-H27 -179°; O1-S2-C14-C15 119°; hydrogen bond N4-H···O13 1.91 Å,1.82
5,O1-S2-N4-C5 12°; S2-N4-C5-C6 100°; C9-C10-C11-N12 128°; C11-N12-O13-H27 -178°; O1-S2-C14-C15 119°; hydrogen bond N4-H···O13 1.98 Å; hydrogen bond O18-H···N19 2.02 Å,2.93